**Geometry and vibrations, calculated (gas phase, Å, at the energy minimum)**

**O=Cc1[nH]cnc1Cc1ccccn1, C10H9N3O**

23
C10H9N3O
N 1.564 -0.118 2.023
H 2.392 -0.578 -1.537
O -2.816 1.043 2.459
H -2.360 -0.304 -2.585
H -1.950 1.748 0.767
H 1.484 -2.037 -3.348
C -0.516 -1.280 -3.109
C 0.638 0.603 1.317
H -1.053 -0.298 3.830
N -0.352 -0.126 3.130
C -0.569 0.609 1.989
C 0.931 -0.536 3.104
C 0.970 1.198 -0.013
H 1.368 -1.130 3.888
C 1.346 -0.546 -1.808
N -0.822 0.394 -1.416
C 0.837 -1.357 -2.811
H -0.960 -1.890 -3.882
C 0.483 0.317 -1.137
H 2.050 1.318 -0.066
H 0.504 2.176 -0.118
C -1.868 1.185 1.706
C -1.300 -0.391 -2.383

Harmonic vibrations (cm^-1): 22, 35, 59, 144, 154, 189, 254, 273, 339, 364, 408, 484, 532, 592, 600, 634, 668, 684, 737, 761, 790, 837, 858, 865, 906, 930, 960, 984, 1007, 1012, 1013, 1069, 1085, 1110, 1134, 1165, 1200, 1249, 1268, 1278, 1311, 1331, 1361, 1382, 1414, 1471, 1477, 1479, 1510, 1522, 1606, 1621, 1641, 1714, 3024, 3072, 3130, 3174, 3190, 3204, 3214, 3264, 3651
Zero-point energy: 469.0 kJ/mol
Entropy at 298.15 K (vibrations below 60 cm^-1 counted as 60): 446.0 J/(mol K)
Rotational constants (GHz): 1.238, 0.480, 0.389

**O=Cc1c(Br)c(C(=O)O)cc2nc[nH]c12, C9H5BrN2O3**

20
C9H5BrN2O3
C 2.598 -1.593 0.838
O -2.914 0.864 -2.324
C -0.406 -1.179 -0.884
H -0.004 3.082 1.619
C 0.241 1.091 0.715
C 0.653 2.207 1.579
C -2.428 -0.082 -1.765
Br -2.108 2.523 0.047
C 0.758 -1.167 -0.130
H 3.503 -2.064 1.181
H 2.721 0.288 1.889
H -0.666 -2.035 -1.488
C 1.063 -0.041 0.647
N 2.245 -0.336 1.258
C -1.240 -0.059 -0.867
C -0.919 1.058 -0.065
O -2.900 -1.337 -1.928
H -3.627 -1.263 -2.558
N 1.744 -2.130 0.010
O 1.686 2.171 2.225

Harmonic vibrations (cm^-1): 47, 54, 108, 144, 167, 175, 194, 228, 268, 286, 342, 345, 402, 417, 488, 570, 604, 611, 632, 668, 676, 693, 756, 783, 798, 829, 891, 940, 949, 970, 1018, 1067, 1101, 1143, 1189, 1247, 1300, 1316, 1360, 1380, 1402, 1406, 1456, 1492, 1523, 1629, 1653, 1713, 1808, 3049, 3228, 3258, 3636, 3773
Zero-point energy: 348.0 kJ/mol
Entropy at 298.15 K (vibrations below 60 cm^-1 counted as 60): 469.0 J/(mol K)
Rotational constants (GHz): 0.667, 0.404, 0.255

**O=Cc1c(C(=O)O)ccnc1[C@@](O)(c1cc(F)ncn1)C(F)(F)F, C13H7F4N3O4**

31
C13H7F4N3O4
C 0.283 -1.088 -0.909
F 1.346 4.081 1.632
C 0.123 2.143 1.205
C -0.708 -0.175 -0.527
C 0.570 -1.180 -2.271
C 1.085 -1.842 0.122
F -3.401 -0.380 0.398
C -1.016 0.552 -2.674
N -1.324 0.638 -1.379
C 0.973 2.873 2.021
F -2.918 0.250 2.399
H 1.438 0.873 4.483
C -0.203 0.892 1.693
C -0.094 -0.353 -3.172
C 1.059 1.239 3.539
H -1.536 1.234 -3.333
C 1.593 -2.159 -2.730
H 0.871 -2.908 0.251
C -2.578 0.377 1.114
N 0.251 0.434 2.861
O 1.925 -1.264 0.768
H 2.483 -2.768 -4.248
O -1.019 -1.356 1.502
H -0.247 2.525 0.267
F -2.778 1.651 0.782
N 1.452 2.458 3.168
H -0.610 -1.230 2.377
H 0.116 -0.409 -4.228
O 2.162 -2.929 -2.000
C -1.109 -0.080 0.940
O 1.812 -2.101 -4.053

Harmonic vibrations (cm^-1): 21, 32, 52, 59, 70, 83, 104, 121, 130, 164, 174, 200, 218, 248, 255, 274, 289, 320, 349, 354, 368, 391, 415, 456, 467, 495, 512, 546, 552, 571, 572, 592, 610, 632, 648, 662, 697, 725, 755, 771, 791, 808, 825, 866, 881, 892, 907, 962, 992, 997, 1007, 1017, 1031, 1104, 1141, 1170, 1193, 1211, 1216, 1237, 1241, 1248, 1261, 1291, 1303, 1307, 1346, 1395, 1407, 1412, 1427, 1463, 1498, 1504, 1613, 1623, 1624, 1639, 1749, 1804, 3041, 3191, 3213, 3232, 3233, 3599, 3772
Zero-point energy: 524.2 kJ/mol
Entropy at 298.15 K (vibrations below 60 cm^-1 counted as 60): 610.2 J/(mol K)
Rotational constants (GHz): 0.346, 0.189, 0.164

**O=Cc1c([C@@H](Br)c2ncns2)coc1OC(F)(F)F, C9H4BrF3N2O3S**

23
C9H4BrF3N2O3S
Br -3.581 -0.799 -0.579
H -1.422 -1.996 -0.610
H -2.465 1.171 1.295
O -0.488 1.362 1.908
F 2.446 -0.702 3.070
C -0.952 -0.124 0.296
C -1.634 -0.940 -0.747
F 3.189 1.188 3.782
N -0.779 -0.349 -4.505
H -0.262 1.642 -4.236
C 1.486 -0.979 -0.071
C -1.471 0.801 1.132
C -0.604 0.728 -3.775
C -1.252 -0.518 -2.130
C 0.653 0.771 1.543
C 0.467 -0.151 0.562
N -0.853 0.690 -2.435
F 1.163 0.589 4.200
O 1.217 -1.820 -0.904
O 1.780 1.213 2.149
S -1.292 -1.543 -3.496
C 2.136 0.568 3.304
H 2.523 -0.803 0.249

Harmonic vibrations (cm^-1): 21, 26, 34, 40, 52, 72, 104, 121, 131, 149, 202, 226, 241, 280, 304, 350, 376, 397, 456, 542, 551, 574, 611, 629, 639, 650, 661, 694, 721, 762, 782, 788, 798, 832, 846, 893, 918, 924, 1012, 1065, 1122, 1135, 1174, 1204, 1216, 1227, 1248, 1269, 1300, 1325, 1339, 1372, 1413, 1422, 1461, 1530, 1620, 1671, 1735, 2991, 3130, 3233, 3307
Zero-point energy: 346.5 kJ/mol
Entropy at 298.15 K (vibrations below 60 cm^-1 counted as 60): 568.5 J/(mol K)
Rotational constants (GHz): 0.494, 0.155, 0.132

**O=Cc1c(F)cccc1CC(O)O, C9H9FO3**

22
C9H9FO3
H 2.507 -0.131 0.698
H 2.898 -1.247 2.723
C -0.102 0.531 0.027
H -0.192 -0.068 2.100
H 0.612 -2.090 1.206
O 2.213 -0.575 2.688
C -1.669 0.007 -1.722
H 0.282 2.557 -2.680
H 1.191 2.169 -0.424
C -1.173 0.995 -2.546
C 1.742 -0.545 1.361
C 0.390 1.543 -0.794
H -2.830 -1.599 -0.003
C -1.161 -0.267 -0.451
C -0.126 1.769 -2.064
F -2.683 -0.746 -2.181
H 0.828 1.328 1.764
O 1.481 -1.823 0.874
H -1.602 1.143 -3.525
C -1.810 -1.350 0.318
C 0.512 0.356 1.387
O -1.308 -1.957 1.244

Harmonic vibrations (cm^-1): 63, 73, 98, 158, 178, 230, 251, 287, 296, 322, 331, 398, 472, 494, 512, 536, 577, 600, 608, 648, 739, 757, 810, 842, 888, 914, 980, 997, 1016, 1050, 1077, 1086, 1113, 1177, 1185, 1218, 1268, 1283, 1287, 1327, 1344, 1374, 1425, 1446, 1481, 1490, 1504, 1514, 1624, 1660, 1734, 3018, 3034, 3075, 3136, 3185, 3204, 3224, 3703, 3834
Zero-point energy: 443.5 kJ/mol
Entropy at 298.15 K (vibrations below 60 cm^-1 counted as 60): 444.1 J/(mol K)
Rotational constants (GHz): 1.345, 0.582, 0.445

**O=Cc1c(F)ccnc1NC(=O)c1ccc(F)[nH]1, C11H7F2N3O2**

25
C11H7F2N3O2
C -3.162 -2.433 1.441
C -3.351 -1.631 2.535
C 1.253 -0.786 -2.419
H -1.679 -2.203 -0.207
N 0.062 0.119 0.040
F 3.308 0.818 -3.330
C 2.717 1.189 -2.192
H -2.397 0.144 3.198
C 1.091 0.865 -0.475
C 2.500 2.651 -0.372
H 3.967 2.917 -1.948
O -0.535 1.233 1.985
H 2.799 3.533 0.180
N -2.485 -0.599 2.526
C 1.677 0.412 -1.693
F -4.219 -1.741 3.526
H -3.714 -3.323 1.201
N 1.498 1.957 0.164
C -2.098 -1.836 0.716
C -0.678 0.322 1.199
C -1.698 -0.708 1.404
H -0.173 -0.693 -0.521
C 3.158 2.325 -1.551
H 1.808 -1.000 -3.340
O 0.352 -1.531 -2.066

Harmonic vibrations (cm^-1): 21, 31, 64, 73, 123, 156, 182, 184, 213, 225, 272, 299, 313, 322, 388, 432, 493, 512, 532, 539, 562, 618, 636, 648, 659, 675, 756, 758, 763, 783, 791, 831, 848, 868, 891, 965, 994, 1024, 1028, 1046, 1065, 1089, 1147, 1213, 1240, 1270, 1276, 1313, 1338, 1373, 1405, 1437, 1461, 1493, 1506, 1548, 1577, 1628, 1636, 1672, 1715, 1762, 3033, 3181, 3236, 3242, 3281, 3466, 3649
Zero-point energy: 453.2 kJ/mol
Entropy at 298.15 K (vibrations below 60 cm^-1 counted as 60): 512.9 J/(mol K)
Rotational constants (GHz): 1.119, 0.197, 0.167